**(AlN)5 clusters by shape (from a machine-learned potential, ±1.7 kJ/mol), calculated**

shape: flat ring, flat sheet, irregular
neighbours per atom: 2.0, 2.6, 2.2
length × width × height (Å): 5.5 × 5.3 × 0.0, 7.1 × 2.2 × 0.0, 4.4 × 4.4 × 3.1
energy above the lowest (kJ/mol): 128, 211, 0

Lowest (Å):
10
Al5N5
N       1.877      0.255     -3.151
Al      2.450     -1.755      1.470
Al      0.145      0.057     -0.198
N       1.512     -0.350      0.908
Al      1.327      1.423      1.457
N      -0.010      1.847      0.344
Al     -1.674      1.694     -0.298
N      -1.524     -0.076     -0.867
Al     -2.647     -1.288     -1.532
N       1.325      0.147     -2.210

**(BeO)20 clusters by shape (±0.017 eV)**

shape                         neighbours per atom  length × width × height (Å)  energy above the lowest of the shapes tried (eV)
stack of 5 rings of 8 atoms   3.6                  6.7 × 4.2 × 4.2              9.81
hollow cage                   3.0                  5.7 × 5.7 × 5.1              0.00
stack of 4 rings of 10 atoms  3.5                  5.6 × 5.3 × 5.1              10.16

Lowest (Å):
40
Be20O20
Be     -0.048      0.692      0.882
O      -0.812     -0.140      1.964
Be     -0.098     -0.499      3.266
O      -0.818     -0.164      4.572
Be     -0.058      0.647      5.672
O      -1.068      1.867      0.750
Be     -1.666      1.151      2.016
O      -2.226      1.812      3.283
Be     -1.672      1.127      4.540
O      -1.079      1.819      5.823
Be     -0.969      3.359      0.905
O      -1.792      4.111      2.002
Be     -2.141      3.381      3.298
O      -1.797      4.086      4.609
Be     -0.978      3.314      5.695
O       0.204      4.383      0.774
Be     -0.502      4.965      2.054
O       0.168      5.510      3.323
Be     -0.507      4.941      4.579
O       0.194      4.335      5.850
O       1.446      0.593      0.741
Be      2.147     -0.013      2.012
O       1.472     -0.581      3.268
Be      2.142     -0.037      4.537
O       1.436      0.545      5.816
Be      2.618      1.614      0.896
O       3.437      0.842      1.982
Be      3.782      1.546      3.293
O       3.432      0.817      4.589
Be      2.608      1.569      5.686
O       2.718      3.109      0.768
Be      3.310      3.800      2.051
O       3.864      3.116      3.307
Be      3.305      3.776      4.575
O       2.708      3.061      5.842
Be      1.697      4.282      0.919
O       2.457      5.092      2.019
Be      1.737      5.427      3.325
O       2.452      5.067      4.627
Be      1.688      4.236      5.710

**(CsI)15 clusters by shape (machine-learned potential, ±0.017 eV)**

shape,neighbours per atom,length × width × height (Å),energy above the lowest of the shapes tried (eV)
block of 2 × 3 × 5 atoms,3.9,15.1 × 7.6 × 3.8,0.00
stack of 5 rings of 6 atoms,3.6,14.9 × 7.5 × 6.5,0.84
stack of 3 rings of 10 atoms,3.3,12.2 × 11.6 × 7.4,2.03

Lowest (Å):
30
Cs15I15
Cs      0.196      0.228      0.429
I       0.070      0.123      4.084
Cs      0.108      0.175      7.812
I       0.049      0.133     11.541
Cs      0.158      0.262     15.196
I       0.058      3.887      0.259
Cs      0.070      3.900      4.041
I       0.048      3.911      7.804
Cs      0.049      3.910     11.567
I       0.037      3.922     15.349
Cs      0.166      7.547      0.415
I       0.039      7.679      4.070
Cs      0.103      7.647      7.801
I       0.056      7.686     11.529
Cs      0.165      7.581     15.183
I       3.785      0.210      0.388
Cs      3.827      0.163      4.077
I       3.805      0.145      7.812
Cs      3.806      0.159     11.549
I       3.746      0.216     15.236
Cs      3.849      3.909      0.284
I       3.838      3.910      4.039
Cs      3.854      3.912      7.808
I       3.818      3.906     11.576
Cs      3.827      3.916     15.329
I       3.754      7.609      0.383
Cs      3.795      7.656      4.071
I       3.802      7.679      7.807
Cs      3.812      7.652     11.544
I       3.754      7.616     15.232

**(KF)4 clusters by shape (from a machine-learned potential, ±1.7 kJ/mol)**

| shape | neighbours per atom | length × width × height (Å) | energy above the lowest (kJ/mol) |
| --- | --- | --- | --- |
| cube | 3.0 | 2.6 × 2.6 × 2.6 | 0 |
| flat sheet | 2.5 | 7.3 × 2.6 × 0.0 | 82 |
| flat ring | 2.0 | 5.7 × 5.7 × 0.0 | 110 |

Lowest (Å):
atom,x,y,z
F,0.506,-0.075,0.633
K,-0.560,-0.821,-1.457
K,1.511,1.901,-0.439
K,-1.491,1.175,1.349
K,-1.658,2.540,-1.942
F,-2.510,0.532,-0.799
F,0.345,1.220,-2.498
F,-0.540,3.120,0.174

**(KI)2 clusters by shape (machine-learned potential, ±0.4 kcal/mol)**

| shape | neighbours per atom | length × width × height (Å) | energy above the lowest (kcal/mol) |
| --- | --- | --- | --- |
| chain | 1.5 | 9.6 × 0.1 × 0.0 | 22.9 |
| flat ring | 2.0 | 3.8 × 3.2 × 0.0 | 0.0 |

Lowest (Å):
4
K2I2
K       1.878      1.130      5.125
I      -0.660     -0.395      6.450
K      -1.987      0.471      3.617
I       0.550      1.985      2.286

**(LiI)16 clusters by shape (from a machine-learned potential, ±0.017 eV)**

shape                        neighbours per atom  length × width × height (Å)  energy above the lowest of the shapes tried (eV)
irregular                    3.4                  11.8 × 9.5 × 3.6             0.00
block of 2 × 4 × 4 atoms     4.0                  8.8 × 8.8 × 3.3              0.04
hollow cage                  3.0                  9.3 × 9.1 × 8.9              0.55
stack of 4 rings of 8 atoms  3.5                  8.8 × 7.2 × 7.1              1.15

Lowest (Å):
atom,x,y,z
I,-1.715,-0.009,6.776
Li,0.995,0.002,6.361
Li,-1.061,-2.049,5.216
I,1.569,-2.405,5.383
Li,-1.079,2.035,5.212
I,1.549,2.415,5.389
I,-1.859,-2.276,2.652
I,-1.864,2.270,2.644
Li,-1.120,-0.004,1.295
Li,1.146,-2.349,2.724
Li,-1.040,-4.347,1.137
I,1.595,-4.669,1.428
Li,1.137,2.343,2.727
I,1.666,-0.001,1.377
Li,-1.038,4.343,1.135
I,1.596,4.663,1.433
I,-1.674,0.000,-1.384
I,-1.605,4.658,-1.431
Li,-1.131,2.343,-2.731
I,-1.614,-4.658,-1.428
Li,-1.152,-2.344,-2.734
Li,1.022,-4.347,-1.138
Li,1.114,-0.004,-1.300
I,1.854,-2.278,-2.646
Li,1.032,4.349,-1.135
I,1.857,2.275,-2.645
I,-1.552,2.411,-5.392
Li,1.076,2.045,-5.214
I,-1.555,-2.413,-5.398
Li,-0.989,0.000,-6.369
Li,1.071,-2.046,-5.213
I,1.727,-0.002,-6.766